# Conformers (computed, isolated molecules, atoms numbered as in the SMILES, hydrogens last, machine-learned potential, ±0.004 eV)

## N#C[C@@H]1C=CCC[C@H]1CN

conformer  shape                                    energy above the lowest (eV)
1          C7-C8-C9-N10 60°; C8-C9-N10-H21 162°     0.000
2          C7-C8-C9-N10 -174°; C8-C9-N10-H21 -171°  0.025
3          C7-C8-C9-N10 -67°; C8-C9-N10-H21 169°    0.029
4          C7-C8-C9-N10 66°; C8-C9-N10-H21 -151°    0.040
5          C7-C8-C9-N10 -66°; C8-C9-N10-H21 59°     0.059

## N#C[C@@H]1C=CCC[C@@H]1c1ccc(N)cc1

conformer  shape                                     energy above the lowest (eV)
1          C7-C8-C9-C10 147°; C11-C12-N13-H26 157°   0.000
2          C7-C8-C9-C10 -93°; C11-C12-N13-H26 -155°  0.069
3          C7-C8-C9-C10 -94°; C11-C12-N13-H26 26°    0.081
4          C7-C8-C9-C10 -121°; C11-C12-N13-H26 -26°  0.105

## N#C[C@@H]1C=CCC[C@H]1c1ccc(N)cc1

conformer  shape                                      energy above the lowest (eV)
1          C7-C8-C9-C10 -126°; C11-C12-N13-H26 -156°  0.000
2          C7-C8-C9-C10 100°; C11-C12-N13-H26 -27°    0.045

## N#C[C@@H]1CCC=C[C@@H]1Br

conformer  shape                    energy above the lowest (eV)
1          differs in other angles  0.000
2          differs in other angles  0.037